**Computed geometry and vibrations (gas phase, Å, at the energy minimum)**

CO[C@@H](F)N(C)c1ncoc1S(C)(=O)=O, C7H11FN2O4S

Vibrational wavenumbers, cm⁻¹: 26, 49, 66, 91, 99, 114, 125, 143, 183, 187, 235, 253, 270, 303, 321, 342, 371, 395, 404, 488, 516, 562, 591, 609, 630, 732, 773, 798, 887, 897, 950, 959, 980, 990, 1050, 1091, 1136, 1160, 1174, 1187, 1191, 1197, 1215, 1272, 1301, 1336, 1357, 1385, 1396, 1404, 1454, 1460, 1468, 1470, 1502, 1507, 1508, 1521, 1526, 1564, 1627, 3039, 3051, 3058, 3120, 3155, 3164, 3164, 3169, 3179, 3202, 3281
Zero-point energy: 5.355 eV
Entropy at 298.15 K (vibrations below 60 cm^-1 counted as 60): 526.1 J/(mol K)
Rotational constants (GHz): 0.767, 0.482, 0.335

26
CO[C@@H](F)N(C)c1ncoc1S(C)(=O)=O C7H11FN2O4S
H -0.773 3.633 -0.549
H -2.451 -1.755 1.879
F -1.168 1.119 -0.556
H 1.658 -0.724 -2.838
C 0.249 1.181 -0.505
C 0.289 -1.524 0.864
O 0.125 0.539 2.425
O 0.658 2.278 -1.197
N 0.796 0.018 -1.090
S -0.354 -0.808 2.325
H 0.990 -4.333 -0.400
H 1.051 0.939 -2.926
H -0.082 -0.429 -2.969
H -2.530 -0.313 2.931
C 0.828 -3.282 -0.244
H -2.273 -0.111 1.169
H 0.783 4.289 -1.109
O -0.109 -1.739 3.378
C -2.090 -0.742 2.034
C 0.854 -0.057 -2.551
N 1.018 -2.329 -1.095
C 0.676 -1.171 -0.414
H 0.674 3.498 0.481
O 0.390 -2.905 0.950
C 0.306 3.495 -0.546
H 0.483 1.234 0.553

C#CCN[C@@H]1C[C@H]2CC[C@@H](B(O)O)[C@@H]2N[C@H]1C(=O)O, C12H19BN2O4

Vibrational wavenumbers, cm⁻¹: 30, 33, 53, 60, 83, 88, 101, 126, 138, 164, 207, 246, 266, 273, 309, 326, 351, 364, 382, 413, 460, 491, 518, 530, 553, 566, 571, 596, 620, 640, 664, 667, 674, 693, 722, 744, 777, 802, 832, 862, 875, 890, 925, 939, 947, 954, 983, 1008, 1024, 1027, 1037, 1073, 1083, 1092, 1116, 1134, 1147, 1158, 1172, 1190, 1203, 1224, 1228, 1250, 1259, 1272, 1282, 1300, 1310, 1326, 1329, 1343, 1345, 1367, 1379, 1390, 1399, 1400, 1413, 1420, 1440, 1485, 1488, 1498, 1510, 1515, 1517, 1782, 2179, 2918, 2977, 3006, 3018, 3026, 3039, 3048, 3066, 3077, 3080, 3093, 3095, 3116, 3464, 3518, 3522, 3756, 3763, 3852
Zero-point energy: 8.682 eV
Entropy at 298.15 K (vibrations below 60 cm^-1 counted as 60): 576.3 J/(mol K)
Rotational constants (GHz): 0.637, 0.245, 0.201

38
C#CCN[C@@H]1C[C@H]2CC[C@@H](B(O)O)[C@@H]2N[C@H]1C(=O)O C12H19BN2O4
O 2.174 -0.649 -4.387
H 2.309 -0.056 -5.129
H -1.746 -1.656 -1.527
C 0.367 1.637 0.649
O -1.501 3.130 0.557
H -1.960 3.747 -0.028
C -1.158 -0.391 0.838
H -0.181 -1.718 3.022
C 0.139 -0.781 3.496
H -0.234 -2.044 -3.272
C 0.445 -0.071 -1.004
C -0.219 -1.105 -0.119
H 2.128 -1.213 -1.626
H -2.728 0.479 5.524
C 0.253 -2.086 -2.298
H -1.114 1.305 2.170
H 0.970 -1.027 4.157
H 0.831 -3.007 -2.281
C -0.516 2.576 -0.163
N 0.606 0.224 2.551
H -0.383 0.459 -1.506
C -0.801 -2.059 -1.157
O -0.331 2.855 -1.325
C -0.399 0.708 1.606
B 1.518 -0.025 -3.366
O 1.179 1.285 -3.543
C 1.191 -0.857 -2.064
C -0.975 -0.280 4.304
H -1.006 -3.051 -0.758
H 0.690 1.705 -2.826
N 1.241 0.850 -0.204
H 0.571 -1.619 0.441
H -1.641 -1.069 1.544
H 1.390 -0.148 2.027
H 1.791 1.462 -0.792
C -1.911 0.122 4.948
H 0.976 2.290 1.280
H -1.964 0.077 0.261

C#CCN[C@@H]1C[C@H]2CC[C@@H](B(O)O)[C@H]2N[C@@H]1C(=O)O, C12H19BN2O4

Vibrational wavenumbers, cm⁻¹: 21, 33, 35, 53, 73, 78, 86, 131, 154, 176, 189, 209, 258, 271, 309, 334, 343, 365, 376, 430, 439, 490, 522, 524, 538, 570, 588, 608, 634, 640, 643, 666, 670, 719, 741, 761, 810, 816, 843, 849, 867, 898, 908, 932, 940, 950, 1002, 1013, 1017, 1025, 1030, 1038, 1068, 1080, 1102, 1104, 1151, 1165, 1177, 1191, 1207, 1222, 1243, 1248, 1260, 1278, 1292, 1298, 1308, 1320, 1332, 1339, 1353, 1370, 1381, 1385, 1396, 1408, 1416, 1420, 1431, 1497, 1498, 1504, 1510, 1524, 1538, 1824, 2176, 2979, 3019, 3022, 3028, 3034, 3039, 3044, 3057, 3070, 3083, 3087, 3096, 3117, 3462, 3519, 3525, 3538, 3846, 3890
Zero-point energy: 8.684 eV
Entropy at 298.15 K (vibrations below 60 cm^-1 counted as 60): 579.5 J/(mol K)
Rotational constants (GHz): 0.555, 0.263, 0.235

38
C#CCN[C@@H]1C[C@H]2CC[C@@H](B(O)O)[C@H]2N[C@@H]1C(=O)O C12H19BN2O4
C -0.359 1.525 0.890
C -1.710 1.681 0.177
H 1.093 -1.440 -1.154
H -1.628 1.374 -0.866
H -3.210 0.089 0.246
C 1.467 -0.126 -3.765
C -0.407 0.099 1.440
C -2.694 0.757 0.933
H 1.763 1.828 0.690
O -3.015 -2.187 1.224
H -0.936 -1.049 -0.188
H 2.888 -0.912 -2.454
H 0.329 -0.038 2.237
H -2.035 2.720 0.171
O -1.768 -2.325 3.191
C 0.533 -0.313 -4.503
N -0.138 -0.936 0.426
C -1.849 -0.049 1.951
O 2.029 -1.945 1.443
H -1.885 0.458 2.920
H -0.279 -0.466 -5.169
N 2.275 1.037 -1.797
H -1.231 -1.834 3.812
H -0.346 2.197 1.753
H 0.250 0.719 -1.699
H 1.071 -2.121 1.372
H 0.812 2.755 -0.459
B -2.227 -1.570 2.146
C 1.073 -0.687 -0.361
C 1.097 0.712 -1.009
C 2.282 -1.011 0.519
H 3.441 0.453 -3.407
H -3.465 1.327 1.449
C 2.590 0.069 -2.846
C 0.881 1.789 0.043
H 3.071 1.065 -1.171
H -3.140 -3.117 1.430
O 3.376 -0.527 0.388

C=Cc1ccc(Cc2ccccc2)cn1, C14H13N

Vibrational wavenumbers, cm⁻¹: 14, 18, 46, 83, 144, 178, 216, 285, 320, 346, 409, 412, 429, 476, 488, 557, 614, 628, 649, 656, 710, 732, 774, 799, 830, 854, 859, 868, 918, 941, 955, 959, 987, 989, 1005, 1014, 1019, 1045, 1050, 1051, 1099, 1152, 1172, 1186, 1199, 1227, 1233, 1242, 1274, 1320, 1328, 1336, 1343, 1366, 1416, 1450, 1484, 1491, 1525, 1533, 1601, 1633, 1643, 1654, 1682, 3039, 3084, 3147, 3157, 3169, 3169, 3170, 3173, 3186, 3194, 3196, 3208, 3258
Zero-point energy: 6.265 eV
Entropy at 298.15 K (vibrations below 60 cm^-1 counted as 60): 468.3 J/(mol K)
Rotational constants (GHz): 1.694, 0.271, 0.269

28
C=Cc1ccc(Cc2ccccc2)cn1 C14H13N
H 0.319 -0.790 1.751
H 3.301 1.669 -2.142
H -2.314 1.075 -1.056
C -3.620 -3.486 -1.606
C -0.471 -0.834 1.012
H -0.704 -2.969 1.114
C -0.353 1.682 0.749
C -2.044 -2.079 -0.311
C 3.415 1.977 1.227
H -4.001 -2.617 -2.121
H 1.698 1.997 2.517
C 1.595 1.677 -0.848
H -2.276 -4.235 -0.179
H -0.886 2.447 0.181
C -0.927 0.332 0.404
H -0.527 1.894 1.806
C -1.035 -2.047 0.656
C 3.870 1.887 -0.082
C -1.932 0.193 -0.552
C 1.126 1.770 0.464
H 4.118 2.095 2.039
H -4.034 -4.454 -1.844
C 2.954 1.738 -1.121
H 0.887 1.552 -1.658
C 2.049 1.919 1.496
C -2.654 -3.360 -0.693
H 4.929 1.932 -0.294
N -2.483 -0.964 -0.910

C/N=C(\CC=O)SC, C5H9NOS

Vibrational wavenumbers, cm⁻¹: 33, 56, 84, 111, 153, 194, 215, 245, 316, 355, 459, 503, 594, 721, 755, 819, 965, 982, 984, 1052, 1078, 1108, 1130, 1173, 1221, 1291, 1355, 1418, 1442, 1462, 1470, 1478, 1498, 1517, 1684, 1779, 2944, 3032, 3054, 3061, 3104, 3119, 3132, 3162, 3164
Zero-point energy: 3.687 eV
Entropy at 298.15 K (vibrations below 60 cm^-1 counted as 60): 419.2 J/(mol K)
Rotational constants (GHz): 2.767, 1.088, 0.851

17
C/N=C(\CC=O)SC C5H9NOS
C 0.477 0.198 -1.959
C -0.037 -0.366 0.276
H 0.521 1.265 -2.178
H 2.220 0.921 1.592
S 0.379 -0.563 1.973
H 2.662 -0.769 1.292
H -0.513 -0.163 -2.238
C -2.236 0.689 -0.142
H 1.224 -0.291 -2.581
H -2.150 1.379 0.716
C -1.511 -0.625 0.019
H -1.933 -1.146 0.881
N 0.839 -0.003 -0.567
O -2.856 0.999 -1.129
C 2.111 -0.099 1.945
H -1.664 -1.234 -0.869
H 2.467 -0.189 2.969

CCc1occc1C(F)(F)F, C7H7F3O

Vibrational wavenumbers, cm⁻¹: 8, 40, 142, 145, 154, 220, 308, 330, 376, 422, 466, 561, 583, 638, 673, 728, 751, 763, 791, 870, 911, 977, 1011, 1050, 1096, 1125, 1163, 1169, 1177, 1224, 1258, 1311, 1366, 1371, 1416, 1477, 1488, 1507, 1516, 1558, 1674, 3048, 3057, 3110, 3130, 3135, 3274, 3299
Zero-point energy: 3.587 eV
Entropy at 298.15 K (vibrations below 60 cm^-1 counted as 60): 416.0 J/(mol K)
Rotational constants (GHz): 1.524, 0.970, 0.690

18
CCc1occc1C(F)(F)F C7H7F3O
H -0.388 0.820 2.701
H 2.541 -0.523 -1.899
F -1.247 -0.630 -2.498
H -1.447 -1.145 1.527
C 0.087 -0.417 0.289
C 0.505 -0.211 -0.989
H 3.121 -1.301 0.666
O 1.128 -0.869 1.031
C -1.173 0.954 1.959
H -0.984 1.883 1.424
F 0.414 0.558 -3.184
C 1.893 -0.563 -1.043
C -1.207 -0.226 0.990
F -1.016 1.384 -1.794
H -2.124 1.046 2.481
C 2.213 -0.954 0.210
H -1.983 -0.078 0.240
C -0.333 0.273 -2.112